# Proton affinities of CSc1c(C#N)ccnc1Cc1cnsc1C(F)(F)F, calculated (gas phase, 298.15 K, from a machine-learned potential, ±0.7 kcal/mol)

| ion formed | atom | proton affinity (kcal/mol) |
| --- | --- | --- |
| CSc1c(C#N)cc[nH+]c1Cc1cnsc1C(F)(F)F | N | 215.7 |
| CSc1c(C#N)ccnc1Cc1c[nH+]sc1C(F)(F)F | N | 207.5 |
| C[SH+]c1c(C#N)ccnc1Cc1cnsc1C(F)(F)F | S | 192.8 |
| CSc1c(C#[NH+])ccnc1Cc1cnsc1C(F)(F)F | N | 188.4 |